Conformers, calculated (gas phase, atoms numbered as in the SMILES, hydrogens last, machine-learned potential, ±0.4 kJ/mol):

N#C[C@@]1(C(=O)c2cc(C(=O)OCCO)n[nH]2)CCO[C@@H]1Cl

conformer: shape, relative energy (kJ/mol)
1: C2-C3-C4-O5 124°; C3-C4-C6-C7 5°; C7-C8-C9-O10 173°; C8-C9-O11-C12 179°; C9-O11-C12-C13 86°, 0.0
2: C2-C3-C4-O5 123°; C3-C4-C6-C7 5°; C7-C8-C9-O10 -5°; C8-C9-O11-C12 179°; C9-O11-C12-C13 80°, 2.7
3: C2-C3-C4-O5 123°; C3-C4-C6-C7 6°; C7-C8-C9-O10 -3°; C8-C9-O11-C12 180°; C9-O11-C12-C13 177°, 3.1
4: C2-C3-C4-O5 123°; C3-C4-C6-C7 7°; C7-C8-C9-O10 2°; C8-C9-O11-C12 179°; C9-O11-C12-C13 -79°, 4.1
5: C2-C3-C4-O5 128°; C3-C4-C6-C7 -157°; C7-C8-C9-O10 -1°; C8-C9-O11-C12 177°; C9-O11-C12-C13 -176°, 5.9

N#C[C@@]1([C@@H](CCO)Nc2cc(N)cs2)C[C@@H]2CCC[C@@H](O)[C@@H]21

1: C2-C3-C4-C5 -59°; C3-C4-C5-C6 -155°; C4-C5-C6-O7 66°; C5-C6-O7-H28 -176°; C3-C4-N8-C9 75°; hydrogen bond O21-H···O7 1.93 Å, 0.0
2: C2-C3-C4-C5 -59°; C3-C4-C5-C6 -155°; C4-C5-C6-O7 59°; C5-C6-O7-H28 -102°; C3-C4-N8-C9 152°; hydrogen bond O21-H···O7 1.99 Å, 3.6
3: C2-C3-C4-C5 -66°; C3-C4-C5-C6 57°; C4-C5-C6-O7 53°; C5-C6-O7-H28 -115°; C3-C4-N8-C9 132°; hydrogen bond O7-H···N1 2.28 Å; hydrogen bond N8-H···O7 2.10 Å, 19.1
4: C2-C3-C4-C5 -38°; C3-C4-C5-C6 -65°; C4-C5-C6-O7 -70°; C5-C6-O7-H28 86°; C3-C4-N8-C9 157°; hydrogen bond O7-H···O21 1.86 Å, 19.3
5: C2-C3-C4-C5 -51°; C3-C4-C5-C6 -167°; C4-C5-C6-O7 -73°; C5-C6-O7-H28 81°; C3-C4-N8-C9 131°, 26.5

N#C[C@@]1([C@@H](CCO)Nc2cc(N)cs2)C[C@@H]2CCC[C@H](O)[C@@H]21

1: C2-C3-C4-C5 -67°; C3-C4-C5-C6 -153°; C4-C5-C6-O7 66°; C5-C6-O7-H28 -176°; C3-C4-N8-C9 81°; hydrogen bond O21-H···O7 2.01 Å, 0.0
2: C2-C3-C4-C5 -70°; C3-C4-C5-C6 -169°; C4-C5-C6-O7 -69°; C5-C6-O7-H28 44°; C3-C4-N8-C9 67°, 0.8
3: C2-C3-C4-C5 -70°; C3-C4-C5-C6 -147°; C4-C5-C6-O7 75°; C5-C6-O7-H28 -44°; C3-C4-N8-C9 64°; hydrogen bond O7-H···O21 2.06 Å, 2.5
4: C2-C3-C4-C5 -52°; C3-C4-C5-C6 -72°; C4-C5-C6-O7 -57°; C5-C6-O7-H28 -52°; C3-C4-N8-C9 164°, 11.1
5: C2-C3-C4-C5 -67°; C3-C4-C5-C6 -175°; C4-C5-C6-O7 -79°; C5-C6-O7-H28 92°; C3-C4-N8-C9 132°, 11.9